**Computed bonds broken and formed (gas phase, 298.15 K, bond dissociation enthalpies in kJ/mol, ±2 kJ/mol)**

CC(C)C=CCC1CC1 + ClCl -> Cl + CC(C)C=CCC1CC1Cl: ΔH -117.1 kJ/mol
  broken: H-C in CC(C)C=CCC1CC1 455.2, Cl-Cl in ClCl 242.0
  formed: H-Cl in Cl 431.1, C-Cl in CC(C)C=CCC1CC1Cl 383.2

FC(F)c1cnsc1 + CCl -> C + FC(F)(Cl)c1cnsc1: ΔH -21.6 kJ/mol
  broken: H-C in FC(F)c1cnsc1 399.1, C-Cl in CCl 349.7
  formed: H-C in C 438.0, C-Cl in FC(F)(Cl)c1cnsc1 332.4

CC([SiH3])Br + [H][H] -> CC[SiH3] + Br: ΔH -54.3 kJ/mol
  broken: C-Br in CC([SiH3])Br 281.4, H-H in [H][H] 435.4
  formed: C-H in CC[SiH3] 406.4, Br-H in Br 364.7

CSCC(=O)NCC#N + [H][H] -> CC(=O)NCC#N + CS: ΔH -38.4 kJ/mol
  broken: C-S in CSCC(=O)NCC#N 299.5, H-H in [H][H] 435.4
  formed: C-H in CC(=O)NCC#N 413.0, S-H in CS 360.3

CNc1nnn[nH]1 + F -> Fc1nnn[nH]1 + CN: ΔH 82.0 kJ/mol
  broken: C-N in CNc1nnn[nH]1 466.8, F-H in F 570.3
  formed: C-F in Fc1nnn[nH]1 538.8, N-H in CN 416.3